Conformers, computed (gas phase, atoms numbered as in the SMILES, hydrogens last, machine-learned potential, ±0.4 kJ/mol):

**C#Cn1ncc(/C(=N\O)SC)n1**

{"conformer": "1", "shape": "C5-C6-C7-N8 0°; C7-N8-O9-H15 -180°; C6-C7-S10-C11 -180°", "energy_above_the_lowest_kj_per_mol": 0.00}
{"conformer": "2", "shape": "C5-C6-C7-N8 179°; C7-N8-O9-H15 0°; C6-C7-S10-C11 180°; hydrogen bond O9-H···N12 1.83 Å", "energy_above_the_lowest_kj_per_mol": 10.71}

18
C#Cn1ncc(/C(=N\O)SC)n1 conformer 1, 0.00 kJ/mol
C -3.5972 2.2824 -2.2730
C -2.7314 1.9563 -1.5087
N -1.7547 1.5888 -0.6457
N -1.4542 2.3137 0.4408
C -0.4706 1.6303 1.0013
C -0.2007 0.4852 0.2158
C 0.7625 -0.6097 0.3512
N 1.6295 -0.7555 1.2873
O 1.5734 0.2889 2.2263
S 0.6849 -1.8227 -0.9139
C 1.9855 -2.9306 -0.3580
N -1.0334 0.4861 -0.8240
H -4.3624 2.5700 -2.9495
H -0.0079 1.9622 1.9086
H 2.2674 0.0367 2.8391
H 2.9425 -2.4186 -0.3314
H 1.7558 -3.3302 0.6250
H 2.0110 -3.7332 -1.0912

18
C#Cn1ncc(/C(=N\O)SC)n1 conformer 2, 10.71 kJ/mol
C 2.2564 -1.8104 3.8485
C 1.5581 -1.6114 2.8931
N 0.7727 -1.3800 1.8155
N -0.1123 -2.2761 1.3650
C -0.6603 -1.6757 0.3231
C -0.0781 -0.3977 0.1656
C -0.3575 0.6280 -0.8391
N 0.1803 1.7914 -0.9549
O 1.1455 2.1657 -0.0476
S -1.5900 0.1535 -2.0038
C -1.6537 1.6288 -3.0240
N 0.8290 -0.2375 1.1274
H 2.8751 -1.9881 4.6923
H -1.4244 -2.1594 -0.2578
H 1.2934 1.4460 0.5911
H -1.9470 2.4870 -2.4279
H -0.6866 1.8140 -3.4801
H -2.4006 1.4220 -3.7864

**C#Cn1ncc(/C=N/O)c1Cc1cccc(OC)c1**

{"conformer": "1", "shape": "C5-C6-C7-N8 -171°; C7-N8-O9-H23 179°; C6-C10-C11-C12 -98°; C10-C11-C12-C13 -118°; C15-C16-O17-C18 179°", "energy_above_the_lowest_kj_per_mol": 0.00}
{"conformer": "2", "shape": "C5-C6-C7-N8 -174°; C7-N8-O9-H23 178°; C6-C10-C11-C12 -96°; C10-C11-C12-C13 -113°; C15-C16-O17-C18 179°", "energy_above_the_lowest_kj_per_mol": 0.05}
{"conformer": "3", "shape": "C5-C6-C7-N8 0°; C7-N8-O9-H23 -179°; C6-C10-C11-C12 -104°; C10-C11-C12-C13 -143°; C15-C16-O17-C18 180°", "energy_above_the_lowest_kj_per_mol": 2.60}
{"conformer": "4", "shape": "C5-C6-C7-N8 180°; C7-N8-O9-H23 -180°; C6-C10-C11-C12 92°; C10-C11-C12-C13 -85°; C15-C16-O17-C18 179°", "energy_above_the_lowest_kj_per_mol": 2.82}
{"conformer": "5", "shape": "C5-C6-C7-N8 0°; C7-N8-O9-H23 180°; C6-C10-C11-C12 102°; C10-C11-C12-C13 -55°; C15-C16-O17-C18 0°", "energy_above_the_lowest_kj_per_mol": 3.99}